# Enthalpies of homolysis, computed (gas phase, 298.15 K, machine-learned potential, ±0.5 kcal/mol)

## NC(=O)CSCC(N)=O

bond: radicals formed, enthalpy of homolysis (kcal/mol)
N-H: [NH]C(=O)CSCC(N)=O + [H], 114.2
C-N: [NH2] + NC(=O)CSC[C]=O, 101.4
C-H: NC(=O)[CH]SCC(N)=O + [H], 91.8
C-C: N[C]=O + [CH2]SCC(N)=O, 82.2
C-S: [CH2]C(N)=O + NC(=O)C[S], 72.7

## C#CN1CCC(CO)CC1=O

C-H: [C]#CN1CCC(CO)CC1=O + [H], 123.3
C-N: [C]#C + O=C1CC(CO)CC[N]1, 121.7
O-H: C#CN1CCC(C[O])CC1=O + [H], 105.4
C-H: C#CN1C[CH]C(CO)CC1=O + [H], 100.3
C-H: C#CN1CC[C](CO)CC1=O + [H], 98.3
C-H: C#CN1CCC([CH]O)CC1=O + [H], 95.6
C-O: C#CN1CCC([CH2])CC1=O + [OH], 94.7
C-H: C#CN1CCC(CO)[CH]C1=O + [H], 93.8
C-H: C#CN1[CH]CC(CO)CC1=O + [H], 93.6
C-C: C#CN1CC[CH]CC1=O + [CH2]O, 85.8

## CN(C)C(=O)c1ccccc1F

C-F: CN(C)C(=O)c1[c]cccc1 + [F], 125.5
C-H: CN(C)C(=O)c1ccc[c]c1F + [H], 115.1
C-H: CN(C)C(=O)c1[c]cccc1F + [H], 114.2
C-H: CN(C)C(=O)c1c[c]ccc1F + [H], 113.8
C-H: CN(C)C(=O)c1cc[c]cc1F + [H], 113.2
C-C: CN(C)[C]=O + Fc1[c]cccc1, 99.0
C-H: [CH2]N(C)C(=O)c1ccccc1F + [H], 93.3
C-N: C[N]C + O=[C]c1ccccc1F, 90.6
C-N: [CH3] + C[N]C(=O)c1ccccc1F, 88.4

## CC(=O)c1cccc2ccc(Br)cc12

C-H: CC(=O)c1cccc2c[c]c(Br)cc12 + [H], 114.2
C-H: CC(=O)c1c[c]cc2ccc(Br)cc12 + [H], 113.3
C-H: CC(=O)c1cc[c]c2ccc(Br)cc12 + [H], 113.2
C-H: CC(=O)c1cccc2[c]cc(Br)cc12 + [H], 113.1
C-H: CC(=O)c1cccc2ccc(Br)[c]c12 + [H], 112.3
C-H: CC(=O)c1[c]ccc2ccc(Br)cc12 + [H], 110.9
C-H: [CH2]C(=O)c1cccc2ccc(Br)cc12 + [H], 95.8
C-C: C[C]=O + Brc1ccc2ccc[c]c2c1, 95.3
C-C: [CH3] + O=[C]c1cccc2ccc(Br)cc12, 82.6
C-Br: CC(=O)c1cccc2cc[c]cc12 + [Br], 82.0

## c1ccc(Cc2c[nH]cn2)cc1

C-H: [c]1[nH]cnc1Cc1ccccc1 + [H], 120.5
C-H: [c]1nc(Cc2ccccc2)c[nH]1 + [H], 115.7
C-H: [c]1ccc(Cc2c[nH]cn2)cc1 + [H], 112.7
C-H: [c]1cccc(Cc2c[nH]cn2)c1 + [H], 112.3
C-H: [c]1ccccc1Cc1c[nH]cn1 + [H], 112.3
C-C: [CH2]c1ccccc1 + [c]1c[nH]cn1, 96.6
N-H: C1=NC(Cc2ccccc2)=C[N]1 + [H], 93.3
C-C: [c]1ccccc1 + [CH2]c1c[nH]cn1, 91.7
C-H: [CH](c1ccccc1)c1c[nH]cn1 + [H], 80.9

## Cc1cccc(NCN)c1

C-H: Cc1[c]ccc(NCN)c1 + [H], 113.6
C-H: Cc1cc[c]c(NCN)c1 + [H], 112.3
C-H: Cc1c[c]cc(NCN)c1 + [H], 112.3
C-H: Cc1[c]c(NCN)ccc1 + [H], 111.9
C-C: [CH3] + NCNc1c[c]ccc1, 102.9
N-H: Cc1cccc(NC[NH])c1 + [H], 101.5
C-N: Cc1c[c]ccc1 + [NH]CN, 100.2
C-H: Cc1cccc(N[CH]N)c1 + [H], 90.7
C-H: [CH2]c1cccc(NCN)c1 + [H], 89.5
N-H: Cc1cccc([N]CN)c1 + [H], 88.5
C-N: [CH2]Nc1cccc(C)c1 + [NH2], 80.1
C-N: Cc1cccc([NH])c1 + [CH2]N, 68.9

## CCCOC(=S)CC#N

C-C: [CH2]C(=S)OCCC + [C]#N, 107.2
C-H: [CH2]CCOC(=S)CC#N + [H], 102.0
C-H: C[CH]COC(=S)CC#N + [H], 99.5
C-H: CC[CH]OC(=S)CC#N + [H], 98.4
C-O: CCC[O] + N#CC[C]=S, 97.8
C-C: [CH3] + [CH2]COC(=S)CC#N, 91.4
C-C: [CH2]C + [CH2]OC(=S)CC#N, 90.7
C-H: CCCOC(=S)[CH]C#N + [H], 85.3
C-C: CCCO[C]=S + [CH2]C#N, 79.6
C-O: [CH2]CC + N#CCC([O])=S, 66.5